Computed conformers of CN(C)[C@H]1CCC[C@H]2OCCC[C@H]2CC1 (isolated molecules, atoms numbered as in the SMILES, hydrogens last, ±0.1 kcal/mol)

{"conformer": "1", "shape": "C1-N2-C4-C5 144°; C7 on C8 axial; C14 on C13 equatorial", "relative_energy_kcal_per_mol": 0.00}
{"conformer": "2", "shape": "C1-N2-C4-C5 179°", "relative_energy_kcal_per_mol": 1.18}
{"conformer": "3", "shape": "C1-N2-C4-C5 -77°", "relative_energy_kcal_per_mol": 1.65}
{"conformer": "4", "shape": "C1-N2-C4-C5 62°", "relative_energy_kcal_per_mol": 2.34}
{"conformer": "5", "shape": "C1-N2-C4-C5 -71°", "relative_energy_kcal_per_mol": 2.40}